**Electron affinities of radicals (calculated, isolated molecules, 298.15 K, machine-learned potential, ±0.5 kcal/mol)**

radical: anion, electron affinity (kcal/mol)
[NH]CCC(=O)C=CCCl: [NH-]CCC(=O)C=CCCl, 29.0
[NH]CCC(=O)C=CF: [NH-]CCC(=O)C=CF, 29.3
[NH]c1ccc(CC(=O)C=CCF)cc1: [NH-]c1ccc(CC(=O)C=CCF)cc1, 45.3
Nc1ccc([CH]C(=O)C=CCF)cc1: Nc1ccc([CH-]C(=O)C=CCF)cc1, 49.4
NC[CH]C(=O)C=CF: NC[CH-]C(=O)C=CF, 52.8
NC[CH]C(=O)C=CCCl: NC[CH-]C(=O)C=CCCl, 53.4
O=C([CH]Br)C=CC(F)F: O=C(C=CC(F)F)[CH-]Br, 60.7
NCC=CC(=O)[CH]C(N)=O: NCC=CC(=O)[CH-]C(N)=O, 65.4
[NH]C(=O)CC(=O)C=CCN: [NH-]C(=O)CC(=O)C=CCN, 75.4
NCCC(=O)C=CC([O])=O: NCCC(=O)C=CC(=O)[O-], 90.0